Calculated reaction enthalpies from bond strengths (isolated molecules, 298.15 K, bond dissociation enthalpies in kJ/mol, machine-learned potential, ±2 kJ/mol)

O=[N+]([O-])CCCCF + [H][H] → CCCCF + O=[NH+][O-]
Broken: C-N in O=[N+]([O-])CCCCF 260.8, H-H in [H][H] 435.4
Formed: C-H in CCCCF 424.5, N-H in O=[NH+][O-] 294.5
ΔH = 696.2 - 719.0 = -22.8 kJ/mol

O=[N+]([O-])CCCS + O → O=[N+]([O-])CC(O)CS + [H][H]
Broken: C-H in O=[N+]([O-])CCCS 415.2, O-H in O 496.4
Formed: C-O in O=[N+]([O-])CC(O)CS 401.3, H-H in [H][H] 435.4
ΔH = 911.6 - 836.7 = 74.9 kJ/mol

O=[N+]([O-])NCCCO + N → NCCCN[N+](=O)[O-] + O
Broken: C-O in O=[N+]([O-])NCCCO 400.6, N-H in N 448.6
Formed: C-N in NCCCN[N+](=O)[O-] 369.4, O-H in O 496.4
ΔH = 849.2 - 865.8 = -16.6 kJ/mol

O=[N+]([O-])c1ccc(CCCO)cc1 + N → NCc1ccc([N+](=O)[O-])cc1 + CCO
Broken: C-C in O=[N+]([O-])c1ccc(CCCO)cc1 326.5, N-H in N 448.6
Formed: C-N in NCc1ccc([N+](=O)[O-])cc1 304.7, C-H in CCO 426.3
ΔH = 775.1 - 731.0 = 44.1 kJ/mol